**Electron affinities of radicals (computed, gas phase, 298.15 K, machine-learned potential, ±2 kJ/mol)**

radical	anion	electron affinity (kJ/mol)
CC(C)c1cccc(C(=O)CC[NH])c1	CC(C)c1cccc(C(=O)CC[NH-])c1	118
N#C[C]1CC(C=O)CO1	N#C[C-]1CC(C=O)CO1	143
CSCNC(=O)[CH]S	CSCNC(=O)[CH-]S	180
CC(C)c1cccc(C(=O)[CH]CN)c1	CC(C)c1cccc(C(=O)[CH-]CN)c1	210
N#CC1C[C](C=O)CO1	N#CC1C[C-](C=O)CO1	227
O=COC[S]	O=COC[S-]	252
CSCNC(=O)C[S]	CSCNC(=O)C[S-]	268
CSC[N]C(=O)CS	CSC[N-]C(=O)CS	317